**(GaAs)5 clusters (±0.05 eV), calculated**

| isomer | shape | neighbours per atom | relative energy (eV) |
| --- | --- | --- | --- |
| A | round | 3.6 | 0.0 |
| B | round | 2.8 | 0.1 |
| C | compact | 2.8 | 0.3 |
| D | round | 3.6 | 0.4 |
| E | round | 3.6 | 0.5 |
| F | round | 3.2 | 0.5 |
| G | round | 3.6 | 0.6 |

Isomer A (Å):
10
As5Ga5
Ga      0.589      1.494     -0.886
Ga      0.330     -2.378      0.321
Ga     -0.453     -0.734     -2.189
As     -1.979     -0.909      0.088
As     -0.912     -0.804      2.320
Ga     -1.187      1.530      1.438
As     -1.933      1.339     -0.951
Ga      1.303     -0.005      1.403
As      1.890     -0.614     -0.926
As      1.082      2.412      1.307

Neighbours:
As: 2 with 1 As and 3 Ga, 1 with 2 As and 3 Ga, 1 with 4 Ga, 1 with 3 Ga
Ga: 4 with 3 As, 1 with 4 As

Isomer B (Å):
10
As5Ga5
As     -1.193     -0.685      0.791
As      0.979      2.886     -1.153
As      2.377      0.118      2.125
Ga      2.344      1.192     -0.124
Ga     -1.052      2.234      0.174
As     -2.114      0.419     -1.164
Ga      1.149     -1.230      0.385
Ga      0.218      0.713     -1.962
Ga      0.171      1.066      1.996
As      2.202     -0.677     -1.722

Neighbours:
As: 3 with 3 Ga, 2 with 1 As and 2 Ga
Ga: 3 with 3 As, 2 with 2 As

Isomer C (Å):
Ga (0.85, 2.31, 1.60); As (-1.89, -1.16, 0.80); As (-0.51, 2.47, -1.06); Ga (1.57, 1.08, -0.75); Ga (-1.09, 0.02, -1.21); Ga (0.64, -1.23, 0.81); As (2.34, 0.50, 1.51); As (-1.24, 3.38, 1.21); As (0.99, -1.00, -1.78); Ga (-2.04, 1.14, 1.13)

Neighbours:
As: 3 with 3 Ga, 2 with 1 As and 2 Ga
Ga: 3 with 3 As, 2 with 2 As


**(LiNa)5 clusters (±0.05 eV)**

| isomer | shape | relative energy (eV) |
| --- | --- | --- |
| A | compact | 0.0 |
| B | compact | 0.1 |
| C | compact | 0.1 |
| D | compact | 0.1 |

Isomer A (Å):
Na -2.272 4.303 1.737
Li -3.074 1.552 0.078
Li -0.416 2.142 0.072
Li -1.464 0.566 -2.262
Na -0.713 -2.662 -2.594
Na -2.142 3.753 -2.000
Li -1.152 -0.769 0.126
Li -1.554 1.110 2.488
Na -3.872 -1.288 -1.406
Na 1.521 -0.039 -1.420

Isomer B (Å):
10
Li5Na5
Na      4.347      3.606     -1.843
Na      3.379      1.102     -4.321
Li      0.980     -0.446     -0.096
Na      2.527      2.253      1.015
Li      1.491      1.897     -1.933
Li      1.390     -1.005     -2.722
Li      3.642      0.365     -1.259
Li     -0.458     -2.915     -1.199
Na     -1.397      0.271     -1.996
Na      2.905     -2.842     -0.666

Isomer C (Å):
atom,x,y,z
Na,1.500,2.137,-3.218
Li,-0.290,-2.351,-0.513
Li,0.330,0.490,-0.793
Li,0.537,-0.803,1.777
Li,2.346,-2.460,0.332
Na,3.073,0.987,0.137
Na,-2.353,0.019,0.558
Li,1.991,-1.052,-2.261
Na,-0.960,-0.640,-3.292
Na,0.260,-3.958,2.404